# Computed enthalpies of isomers (isolated molecules, 298.15 K)

## C7H9F3O3 (±1 kJ/mol)

| isomer | ΔH relative to the lowest isomer listed (kJ/mol) |
| --- | --- |
| C=C[C@H](CO)O/C=C\OC(F)(F)F | 0.0 |
| C=C[C@H](CO)O/C=C/OC(F)(F)F | 2.5 |

## C7H13FSi (±1.7 kJ/mol)

| isomer | ΔH relative to the lowest isomer listed (kJ/mol) |
| --- | --- |
| C[Si](C)(C)/C=C/C=C\F | 0.0 |
| C[Si](C)(C)C=C=CCF | 43.7 |

## C11H12FN (±1 kJ/mol)

| isomer | ΔH relative to the lowest isomer listed (kJ/mol) |
| --- | --- |
| C=C(/C=C/c1ccc(F)cc1)CN | 0.0 |
| C=C(/C=C\c1ccc(F)cc1)CN | 20.1 |

## C16H30N2O3S2 (±4 kJ/mol)

| isomer | ΔH relative to the lowest isomer listed (kJ/mol) |
| --- | --- |
| COC(=O)[C@H]1CC[C@H](C)[C@]1(S)O[C@@H]1CCNC[C@H]1N(C)CSC | 0.0 |
| ON[C@H]1CO[C@]2(NC[C@@H](O)C[C@H]3CSC[C@@H]3S)CCCC[C@H]2C1 | 65.9 |

## C8H9NO4 (±2 kJ/mol)

| isomer | ΔH relative to the lowest isomer listed (kJ/mol) |
| --- | --- |
| CC(=O)Oc1ccc(CC(=O)O)[nH]1 | 0.0 |
| COC(=O)c1cc(O)cc(OC)n1 | 62.5 |
| COC(=O)C(=O)/C=C/[C@H](O)CC#N | 168.6 |

## C8H9NO2S (±0.9 kJ/mol)

| isomer | ΔH relative to the lowest isomer listed (kJ/mol) |
| --- | --- |
| COC(=O)[C@H]1N[C@@H]1c1cccs1 | 0.0 |
| COC(=O)[C@H]1N[C@H]1c1cccs1 | 11.2 |

## C9H13N (±1.9 kJ/mol)

| isomer | ΔH relative to the lowest isomer listed (kJ/mol) |
| --- | --- |
| Cc1ccc(CCN)cc1 | 0.0 |
| NCCCc1ccccc1 | 10.9 |
| C=CCC/C(C#CC)=N/C | 266.3 |

## C6H8BrN3 (±1.9 kJ/mol)

| isomer | ΔH relative to the lowest isomer listed (kJ/mol) |
| --- | --- |
| Cc1cc(CN)nc(Br)n1 | 0.0 |
| CN(C)c1ccnc(Br)n1 | 24.8 |
| CN(C)c1nccnc1Br | 72.8 |
| CN(C)c1ccc(Br)nn1 | 138.8 |